## Reaction enthalpies from bond strengths, calculated (gas phase, 298.15 K, bond dissociation enthalpies in kJ/mol, machine-learned potential, ±2 kJ/mol)

CC(=O)C=C(O)C(C)=O + hydrogen bromide, Br → bromomethane, CBr + CC(=O)C(O)=CC=O
Broken: C-C in CC(=O)C=C(O)C(C)=O 376.4, Br-H in hydrogen bromide, Br 364.7
Formed: C-Br in bromomethane, CBr 293.5, C-H in CC(=O)C(O)=CC=O 393.5
ΔH = 741.1 - 687.0 = 54.1 kJ/mol

CC(=O)C=C(O)C(F)F + hydrogen, [H][H] → CC(=O)C=C(O)CF + hydrogen fluoride, F
Broken: C-F in CC(=O)C=C(O)C(F)F 442.8, H-H in hydrogen, [H][H] 435.4
Formed: C-H in CC(=O)C=C(O)CF 372.4, F-H in hydrogen fluoride, F 570.3
ΔH = 878.2 - 942.7 = -64.5 kJ/mol